Computed isomers of C5H9NO (gas phase, 298.15 K, from a machine-learned potential, ±0.17 kcal/mol)

isomer,relative enthalpy (kcal/mol)
CN(C)/C=C/C=O,0.0
CN(C)/C=C\C=O,5.7